Bonds broken and formed (computed, gas phase, 298.15 K, bond dissociation enthalpies in kcal/mol, from a machine-learned potential, ±0.5 kcal/mol)

C=Cc1cccnc1O + Br -> Oc1ncccc1Br + C=C: ΔH 12.5 kcal/mol
  broken: C-C in C=Cc1cccnc1O 117.6, Br-H in Br 87.2
  formed: C-Br in Oc1ncccc1Br 81.8, C-H in C=C 110.5